A distorted molecule, computed positions (bohr) and forces (hartree/bohr, ±0.00018). Atoms in the order of the SMILES, hydrogens last

C#CC/C=N/C(=O)CCN

Energy above the relaxed shape: 0.1821 hartree

20
positions, forces
C -7.258 3.618 -2.900 0.1168 0.0064 0.1694
C -6.031 3.875 -0.837 -0.0349 -0.0158 -0.0802
C -4.077 3.942 1.185 0.1397 0.1332 -0.3027
C -1.418 2.532 0.236 -0.1199 0.0331 0.1101
N -0.388 1.187 1.857 -0.0524 0.0072 0.0238
C 1.667 0.044 1.263 0.1997 0.0261 -0.0379
O 3.868 1.420 0.756 -0.1125 -0.0713 0.0237
C 1.770 -2.765 1.340 -0.0708 -0.0191 -0.0790
C 4.077 -3.991 0.347 -0.0047 -0.0375 0.0479
N 4.469 -3.386 -2.261 -0.0007 -0.0948 0.0051
H -8.473 3.829 -4.247 -0.0655 0.0075 -0.0755
H -4.583 3.471 2.655 -0.0894 -0.0977 0.2688
H -3.432 6.160 1.403 -0.0158 -0.0525 -0.0061
H -0.749 3.082 -1.388 0.0380 0.0197 -0.0954
H 0.023 -3.638 -0.045 0.0385 0.0310 0.0380
H 1.307 -3.383 3.136 -0.0097 -0.0112 0.0396
H 3.931 -6.134 0.710 -0.0034 0.0308 -0.0133
H 5.368 -3.431 1.881 0.0240 0.0033 -0.0186
H 5.043 -1.712 -2.191 0.0338 0.0778 -0.0124
H 5.873 -4.640 -2.813 -0.0108 0.0238 -0.0055